## Calculated electron affinities of radicals (isolated molecules, 298.15 K, from a machine-learned potential, ±2 kJ/mol)

radical	anion	electron affinity (kJ/mol)
O=C[C]1CCC(C=O)C(c2ccccc2)C1	O=C[C-]1CCC(C=O)C(c2ccccc2)C1	192.4
O=C(O)[C]1CC(c2ccccc2)CCC1CO	O=C(O)[C-]1CC(c2ccccc2)CCC1CO	193.6
O=C[C]1CCC(C=O)CC1c1ccccc1	O=C[C-]1CCC(C=O)CC1c1ccccc1	199.7
[O]C1CCC(Cc2ccccc2)C(O)C1	[O-]C1CCC(Cc2ccccc2)C(O)C1	208.4
O=C(O)[C]1CCC(Cl)CC1O	O=C(O)[C-]1CCC(Cl)CC1O	224.1
[O]C1CC(O)CCC1Cc1ccccc1	[O-]C1CC(O)CCC1Cc1ccccc1	235.2
[O]CC1CC([N+](=O)[O-])CCC1c1ccccc1	O=[N+]([O-])C1CCC(c2ccccc2)C(C[O-])C1	248.8
O=[N+]([O-])C1CCC([S])CC1C(F)(F)F	O=[N+]([O-])C1CCC([S-])CC1C(F)(F)F	266.6
[O]C1CCC(C(F)(F)F)CC1O	[O-]C1CCC(C(F)(F)F)CC1O	268.7
[O]C1CC(C(F)(F)F)CCC1O	[O-]C1CC(C(F)(F)F)CCC1O	276.3
O=[N+]([O-])C1CC(C(F)(F)F)CCC1[S]	O=[N+]([O-])C1CC(C(F)(F)F)CCC1[S-]	283.9
[O]C1CCC([N+](=O)[O-])C([N+](=O)[O-])C1	O=[N+]([O-])C1CCC([O-])CC1[N+](=O)[O-]	297.1
[O]C(=O)C1CC(c2ccccc2)CCC1CO	O=C([O-])C1CC(c2ccccc2)CCC1CO	384.2
[O]C(=O)C1CCC(Cl)CC1O	O=C([O-])C1CCC(Cl)CC1O	399.9